## Geometry and vibrations, computed (gas phase, Å, at the energy minimum)

### CC(C)[C@](O)(c1cc2onnc2nn1)[C@]12CCCCC[C@H]1SCC2, C17H24N4O2S

48
C17H24N4O2S
N 5.18 -2.38 2.60
C 0.62 -0.70 -2.02
C 3.27 -2.40 1.58
C -1.45 -0.85 0.02
C 1.97 -1.00 -2.69
H -2.96 -2.01 0.94
H -0.83 -1.74 0.11
H -2.84 2.86 -0.68
S -0.37 3.06 0.61
H -1.27 0.21 -2.66
C 1.81 -0.78 0.17
H -4.35 2.01 0.83
O 4.95 -0.99 1.94
H 3.32 0.75 0.34
C -2.58 -0.99 1.05
N 2.13 -2.88 1.13
H 0.19 1.02 -3.26
C -0.49 0.36 0.15
C 0.85 0.06 -0.68
H -0.31 -0.53 -3.94
N 1.39 -2.05 0.41
H 1.79 -1.51 -3.63
H 0.16 -1.65 -1.77
H -3.00 1.22 -1.25
C -1.11 1.69 -0.38
C 0.51 1.98 1.78
H 0.42 -0.17 2.08
O 1.55 1.25 -1.02
H 2.60 -1.64 -2.08
H -1.10 0.68 2.18
H 2.50 -0.07 -2.90
C -3.41 1.45 0.84
H 1.57 1.95 1.53
C -2.63 1.82 -0.42
H -4.45 -0.21 1.72
H -2.18 -0.94 2.06
N 4.21 -3.09 2.35
C -0.25 0.05 -3.02
H 0.41 2.39 2.78
H -4.30 -0.29 -0.02
C 3.02 -0.25 0.61
H -0.77 1.86 -1.39
H 1.12 2.03 -0.65
H -2.88 1.78 1.73
H -1.88 -0.86 -0.98
C 3.78 -1.12 1.36
C -0.16 0.63 1.63
C -3.76 -0.03 0.90

Vibrational wavenumbers, cm⁻¹: 35, 45, 69, 91, 115, 137, 145, 168, 177, 191, 196, 221, 232, 246, 253, 275, 279, 288, 304, 324, 334, 348, 353, 367, 374, 395, 419, 439, 476, 477, 482, 499, 532, 540, 555, 593, 626, 640, 660, 694, 711, 715, 724, 763, 801, 804, 830, 844, 859, 876, 881, 891, 925, 927, 938, 939, 942, 976, 981, 998, 1004, 1015, 1021, 1041, 1055, 1075, 1086, 1123, 1130, 1142, 1150, 1151, 1156, 1179, 1185, 1204, 1211, 1224, 1243, 1252, 1262, 1279, 1295, 1306, 1317, 1341, 1349, 1356, 1364, 1366, 1378, 1379, 1389, 1395, 1400, 1403, 1415, 1419, 1427, 1442, 1483, 1486, 1494, 1499, 1502, 1504, 1510, 1513, 1517, 1518, 1526, 1543, 1608, 1631, 3013, 3016, 3035, 3039, 3041, 3043, 3053, 3062, 3066, 3069, 3074, 3076, 3084, 3091, 3109, 3114, 3116, 3117, 3121, 3127, 3130, 3141, 3250, 3643
Zero-point energy: 1057.5 kJ/mol
Entropy at 298.15 K (vibrations below 60 cm^-1 counted as 60): 617.1 J/(mol K)
Rotational constants (GHz): 0.399, 0.154, 0.152

### CC(C)[C@](O)(c1cc2onnc2nn1)[C@]12CCCCC[C@@H]1SCC2, C17H24N4O2S

48
C17H24N4O2S
H 1.28 -0.42 3.48
C 1.85 1.76 2.01
N 1.96 -1.75 -0.32
H -2.11 -0.77 -0.09
C 0.09 0.90 -0.48
H -3.92 2.53 0.08
C -0.91 0.33 -1.51
H 2.98 -0.42 3.11
H 1.02 2.19 -1.89
H 1.87 2.50 1.22
C -0.47 2.22 0.14
C 1.78 0.33 1.49
O -0.53 -4.89 -0.14
H -1.95 3.72 0.16
C 2.00 -0.61 2.68
H -4.27 0.27 -0.65
C -3.34 0.76 -0.95
H -3.51 1.19 -1.94
H 1.95 -1.66 2.41
C 0.12 -3.74 -0.10
C -1.83 2.75 -0.33
C 1.29 1.25 -1.40
H 0.26 3.02 -0.03
H 2.20 1.44 -0.83
C -2.23 -0.29 -1.05
C 1.36 -3.87 -0.71
N 0.47 -5.83 -0.87
S -0.00 -0.78 -2.63
H 2.61 0.17 0.80
H -0.56 2.11 1.21
C -0.23 -2.51 0.41
C 1.53 0.20 -2.49
H 2.77 1.87 2.59
H -1.83 2.97 -1.40
H 1.75 0.67 -3.44
H -2.54 -1.05 -1.77
C -3.04 1.89 0.03
N 2.29 -2.93 -0.80
H -0.34 -0.49 2.41
O -0.63 -0.10 1.58
N 1.47 -5.19 -1.14
H -2.89 1.47 1.03
C 0.50 -0.08 0.70
H 1.01 1.99 2.67
H -1.17 1.19 -2.14
C 0.73 -1.52 0.22
H 2.34 -0.48 -2.23
H -1.16 -2.31 0.90

Vibrational wavenumbers, cm⁻¹: 41, 45, 63, 83, 98, 147, 161, 164, 166, 195, 203, 226, 238, 246, 260, 276, 280, 290, 298, 321, 324, 342, 350, 360, 370, 376, 407, 418, 440, 464, 472, 492, 513, 531, 554, 594, 599, 631, 651, 681, 703, 723, 760, 788, 798, 803, 813, 838, 845, 873, 892, 907, 917, 928, 937, 939, 957, 965, 983, 992, 995, 1008, 1029, 1041, 1061, 1074, 1100, 1114, 1127, 1136, 1152, 1156, 1157, 1183, 1194, 1209, 1211, 1236, 1249, 1250, 1271, 1286, 1302, 1306, 1311, 1320, 1340, 1348, 1358, 1369, 1378, 1382, 1392, 1394, 1399, 1404, 1408, 1410, 1428, 1441, 1481, 1484, 1488, 1490, 1496, 1500, 1505, 1506, 1508, 1525, 1526, 1544, 1610, 1632, 3014, 3015, 3020, 3024, 3042, 3044, 3044, 3047, 3056, 3062, 3067, 3074, 3081, 3090, 3099, 3108, 3114, 3127, 3146, 3148, 3152, 3153, 3252, 3812
Zero-point energy: 1057.2 kJ/mol
Entropy at 298.15 K (vibrations below 60 cm^-1 counted as 60): 619.9 J/(mol K)
Rotational constants (GHz): 0.362, 0.193, 0.171

### CC(C)[C@](O)(c1cc2onnc2nn1)[C@@]12CCCCC[C@H]1SCC2, C17H24N4O2S

48
C17H24N4O2S
H -0.09 -2.55 -1.35
H -2.90 -1.28 1.99
C 1.87 -1.88 -0.87
C -0.43 -1.20 0.30
H 2.20 -2.08 -1.90
H 3.23 -1.78 1.53
H -3.28 -0.13 -2.51
H -1.58 0.29 -2.75
C 0.42 -1.49 1.57
C -0.99 0.29 0.18
H -2.36 -2.13 -0.25
C 0.47 2.34 0.51
H -3.78 1.85 -1.18
O -1.42 0.78 1.45
H 1.74 -0.70 3.05
N 2.55 4.07 -1.78
N 1.17 2.12 -2.22
H 0.85 -2.47 1.41
H -1.13 0.19 2.16
H 1.23 0.49 1.89
O 1.98 4.28 0.40
H 0.21 -0.89 -1.75
H -3.03 -0.15 -0.09
C 1.35 3.23 -0.08
N 0.35 1.25 -1.65
C 2.74 -0.77 -0.29
C 0.02 1.33 -0.34
H -1.15 -3.20 0.41
C -2.76 1.83 -0.79
H -2.76 2.32 0.18
H -2.02 -1.29 -2.10
C -1.59 -2.21 0.51
C -2.17 -2.08 1.91
C 2.85 -0.80 1.23
H -2.14 2.41 -1.48
H -2.63 -3.01 2.24
S -0.75 -1.70 2.98
H 0.13 2.42 1.53
C 1.66 3.05 -1.42
C 1.55 -0.55 1.99
H 3.75 -0.89 -0.69
H 2.40 0.20 -0.63
C 0.36 -1.63 -0.97
N 2.78 4.80 -0.82
C -2.29 0.38 -0.69
H 3.58 -0.06 1.56
C -2.28 -0.23 -2.09
H 2.07 -2.81 -0.32

Vibrational wavenumbers, cm⁻¹: 34, 43, 78, 100, 136, 141, 157, 170, 180, 186, 200, 229, 245, 255, 264, 278, 280, 285, 308, 319, 330, 351, 355, 368, 380, 399, 418, 442, 456, 485, 492, 506, 515, 545, 568, 584, 585, 612, 636, 690, 711, 719, 750, 796, 800, 807, 813, 820, 853, 880, 891, 908, 919, 932, 942, 943, 954, 972, 987, 989, 999, 1008, 1034, 1050, 1064, 1089, 1101, 1105, 1106, 1146, 1149, 1152, 1157, 1171, 1199, 1204, 1219, 1237, 1239, 1242, 1267, 1275, 1298, 1301, 1314, 1337, 1350, 1354, 1356, 1371, 1380, 1389, 1392, 1396, 1399, 1402, 1410, 1412, 1424, 1438, 1488, 1492, 1494, 1496, 1501, 1502, 1504, 1506, 1511, 1515, 1531, 1538, 1609, 1631, 3016, 3018, 3038, 3038, 3041, 3042, 3046, 3048, 3050, 3055, 3064, 3068, 3074, 3095, 3106, 3118, 3128, 3132, 3135, 3136, 3148, 3156, 3252, 3571
Zero-point energy: 1057.6 kJ/mol
Entropy at 298.15 K (vibrations below 60 cm^-1 counted as 60): 610.9 J/(mol K)
Rotational constants (GHz): 0.370, 0.188, 0.168